Calculated enthalpies of homolysis of CC(O)(O)C(N)=O (gas phase, 298.15 K, from a machine-learned potential, ±1.8 kJ/mol):

| bond | radicals formed | enthalpy of homolysis (kJ/mol) |
| --- | --- | --- |
| C-C | [CH3] + NC(=O)[C](O)O | 332.0 |
| C-O | C[C](O)C(N)=O + [OH] | 370.7 |
| C-C | C[C](O)O + N[C]=O | 359.8 |
| C-N | CC(O)(O)[C]=O + [NH2] | 432.0 |
| C-H | [CH2]C(O)(O)C(N)=O + [H] | 434.0 |
| O-H | CC([O])(O)C(N)=O + [H] | 444.1 |
| N-H | CC(O)(O)C([NH])=O + [H] | 482.9 |